Electron affinities of radicals (calculated, gas phase, 298.15 K, machine-learned potential, ±0.5 kcal/mol):

radical: anion; electron affinity (kcal/mol)
O=C1[CH]C(C(F)(F)F)CN1F: O=C1[CH-]C(C(F)(F)F)CN1F; 61.4
O=C1[CH]C(C(F)(F)F)CN1[N+](=O)[O-]: O=C1[CH-]C(C(F)(F)F)CN1[N+](=O)[O-]; 68.6